Bond lengths and angles of COC(=O)c1c(NO)cccc1S(=O)(=O)N[C@H]1CC[C@@H](C(N)=O)C1 (calculated, isolated molecules, atoms numbered as in the SMILES, hydrogens last)

bond	length (Å)
C1-O2	1.438
O2-C3	1.332
C3=O4	1.208
C3-C5	1.494
C5:C6	1.405
C6-N7	1.406
N7-O8	1.418
C6:C9	1.395
C9:C10	1.386
C10:C11	1.389
C11:C12	1.390
C12-S13	1.784
S13=O14	1.428
S13=O15	1.427
S13-N16	1.617
N16-C17	1.461
C17-C18	1.550
C18-C19	1.529
C19-C20	1.541
C20-C21	1.515
C21-N22	1.355
C21=O23	1.222
C20-C24	1.529
C12:C5	1.399
C24-C17	1.547

angle	value (degrees)
C1-O2-C3	114.9
O2-C3-O4	123.9
O2-C3-C5	112.3
O4-C3-C5	123.6
C3-C5-C6	117.5
C3-C5-C12	123.4
C6-C5-C12	119.0
C5-C6-N7	118.5
C5-C6-C9	119.9
N7-C6-C9	121.5
C6-N7-O8	111.9
C6-C9-C10	120.0
C9-C10-C11	120.8
C10-C11-C12	119.3